## Proton affinities of CC(C)n1cnnn1 (calculated, isolated molecules, 298.15 K, machine-learned potential, ±0.02 eV)

ion formed: atom; proton affinity (eV)
CC(C)n1c[nH+]nn1: N; 9.208
CC(C)n1cn[nH+]n1: N; 9.173
CC(C)n1cnn[nH+]1: N; 8.529